## Proton affinities, calculated (gas phase, 298.15 K, machine-learned potential, ±0.03 eV)

### CCCN(C)C(=O)CF

| ion formed | atom | proton affinity (eV) |
| --- | --- | --- |
| CCCN(C)C(=[OH+])CF | O | 9.414 |

### COC1CCN(C(N)=O)CC1

| ion formed | atom | proton affinity (eV) |
| --- | --- | --- |
| COC1CCN(C(N)=[OH+])CC1 | O | 9.619 |

### NC(=O)N1CCC(c2ccccc2)CC1=O

| ion formed | atom | proton affinity (eV) |
| --- | --- | --- |
| NC(=O)N1CCC(c2ccccc2)CC1=[OH+] | O | 9.445 |
| NC(=[OH+])N1CCC(c2ccccc2)CC1=O | O | 9.395 |

### CC(=O)CC(=O)c1cccc(C(N)=O)c1

| ion formed | atom | proton affinity (eV) |
| --- | --- | --- |
| CC(=O)CC(=O)c1cccc(C(N)=[OH+])c1 | O | 9.274 |
| CC(=O)CC(=[OH+])c1cccc(C(N)=O)c1 | O | 9.235 |

### COC(=O)c1ccc2cccc(O)c2c1

| ion formed | atom | proton affinity (eV) |
| --- | --- | --- |
| COC(=[OH+])c1ccc2cccc(O)c2c1 | O | 9.025 |
| COC(=O)c1ccc2cccc([OH2+])c2c1 | O | 7.784 |